Bridge cut from copper, Cu60, calculated:

Root-mean-square spreads of the atoms along three axes (Å): as cut 5.4 × 2.7 × 1.2, relaxed 3.5 × 2.3 × 1.7

Energy released: 20.8 eV, error not measured

As cut (Å):
Cu -8.97 0.00 1.78
Cu -8.99 -0.02 5.40
Cu -7.19 -1.76 1.83
Cu -7.18 -1.79 5.40
Cu -7.16 0.00 0.00
Cu -7.19 0.00 3.57
Cu -7.22 -0.01 7.18
Cu -7.15 1.81 1.77
Cu -7.19 1.83 5.38
Cu -5.37 -1.77 7.17
Cu -5.41 -0.02 1.77
Cu -5.36 0.01 5.36
Cu -5.41 -0.02 8.98
Cu -5.39 1.80 0.01
Cu -5.37 1.76 3.66
Cu -5.40 1.80 7.17
Cu -3.61 -0.03 7.18
Cu -3.58 1.79 5.41
Cu -1.79 -1.81 7.21
Cu -1.79 -0.02 1.81
Cu -1.79 -0.00 5.39
Cu -1.79 -0.02 8.99
Cu -1.80 1.77 -0.02
Cu -1.76 1.78 3.59
Cu -1.80 1.74 7.21
Cu 0.02 -1.81 1.78
Cu -0.02 -1.81 5.37
Cu -0.00 -0.02 0.00
Cu 0.00 0.01 3.59
Cu 0.00 0.01 7.20
Cu -0.04 1.81 1.76
Cu 0.00 1.78 5.39
Cu 1.79 -1.77 7.20
Cu 1.83 -0.02 1.80
Cu 1.78 0.01 5.37
Cu 1.77 -0.01 8.96
Cu 1.79 1.81 0.00
Cu 1.78 1.81 3.60
Cu 1.79 1.77 7.23
Cu 3.58 -0.01 7.17
Cu 3.56 1.79 5.40
Cu 5.38 -1.79 7.17
Cu 5.40 0.02 1.80
Cu 5.39 0.01 5.36
Cu 5.38 0.01 8.97
Cu 5.40 1.81 -0.01
Cu 5.37 1.78 3.61
Cu 5.40 1.79 7.14
Cu 7.20 -1.79 1.83
Cu 7.19 -1.82 5.36
Cu 7.16 0.01 0.02
Cu 7.19 0.02 3.59
Cu 7.19 -0.00 7.16
Cu 7.21 1.81 1.77
Cu 7.17 1.80 5.39
Cu 8.97 0.01 1.85
Cu 8.99 0.01 5.41
Cu 9.00 1.81 0.02
Cu 8.99 1.80 3.61
Cu 8.97 1.82 7.18

Relaxed (Å):
Cu -6.67 -1.04 3.16
Cu -4.90 0.69 7.11
Cu -4.67 -2.29 4.00
Cu -3.74 -1.32 6.17
Cu -4.55 -0.58 2.17
Cu -5.16 0.09 4.64
Cu -2.70 -0.00 7.98
Cu -5.95 1.27 2.52
Cu -3.18 1.20 5.60
Cu -1.88 -2.34 7.42
Cu -2.85 -2.37 2.20
Cu -2.84 -0.77 4.01
Cu -0.90 1.57 8.45
Cu -3.88 1.56 0.86
Cu -3.66 1.56 3.23
Cu -3.00 2.42 7.60
Cu -1.29 -0.45 6.02
Cu -2.35 3.25 4.37
Cu -1.62 -2.67 4.97
Cu -2.25 0.04 1.72
Cu -1.28 1.06 4.06
Cu -0.30 -0.82 8.45
Cu -0.92 1.31 0.06
Cu -1.75 2.51 1.98
Cu -0.94 2.32 6.12
Cu -0.77 -1.52 2.98
Cu 0.97 -2.77 4.16
Cu -0.54 -1.12 0.52
Cu 0.10 0.67 2.20
Cu 0.76 0.59 6.79
Cu 0.89 2.72 1.29
Cu 0.01 3.06 3.56
Cu 0.46 -2.08 6.45
Cu 1.38 -1.45 1.96
Cu 0.77 -0.36 4.49
Cu 1.38 0.94 9.12
Cu 1.48 0.47 0.28
Cu 2.44 3.39 3.18
Cu 0.94 2.94 7.56
Cu 3.03 0.03 5.44
Cu 1.48 2.19 5.21
Cu 2.84 -2.34 5.89
Cu 3.49 -0.42 1.36
Cu 3.07 -1.58 3.59
Cu 2.30 -0.93 7.80
Cu 3.28 2.01 1.13
Cu 2.38 1.00 3.17
Cu 2.95 1.57 7.35
Cu 5.20 -1.78 2.43
Cu 5.06 -1.48 5.06
Cu 5.62 0.82 1.36
Cu 4.71 0.35 3.47
Cu 4.62 -0.24 7.19
Cu 4.80 2.78 2.84
Cu 3.89 2.29 5.05
Cu 6.93 -0.66 3.64
Cu 6.05 0.80 5.46
Cu 6.88 1.70 3.31
Cu 6.06 3.24 4.99
Cu 5.23 2.27 7.13

House cut from zinc oxide, Zn12O12, heated, 1.5 ps at each temperature:

temperature (K),bonds left from before heating,pieces,outcome
300,100%,1,bends but holds
700,84%,1,rearranges
1100,78%,1,rearranges
1600,78%,1,rearranges
2200,65%,1,loses its order

Six-legged bug cut from silver, Ag52:

Root-mean-square spreads of the atoms along three axes (Å): as cut 4.7 × 4.5 × 2.3, relaxed 2.9 × 2.8 × 2.1

Energy released: 32.6 eV, error not measured

As cut (Å):
Ag (-8.14, 4.07, -4.08); Ag (-8.12, 6.06, -6.07); Ag (-6.04, -4.10, -2.05); Ag (-6.10, -2.03, 0.01); Ag (-6.10, 4.09, -2.03); Ag (-6.09, 4.08, 2.03); Ag (-6.11, 6.09, -4.02); Ag (-4.05, 0.04, 0.01); Ag (-4.03, 4.03, 0.01); Ag (-2.03, -2.02, -0.01); Ag (-2.03, -0.02, -2.05); Ag (-2.05, 0.02, 2.04); Ag (-2.03, 2.01, 0.01); Ag (0.03, -10.19, -6.06); Ag (0.03, -8.10, -4.05); Ag (0.05, -8.09, -0.00); Ag (-0.02, -6.11, -2.04); Ag (0.03, -6.07, 2.05); Ag (0.02, -4.05, 0.01); Ag (-0.00, -2.07, -2.03); Ag (0.03, -2.01, 2.04); Ag (0.01, 0.00, 0.01); Ag (0.01, 2.04, -2.03); Ag (-0.04, 2.04, 2.04); Ag (0.01, 4.04, 0.03); Ag (0.00, 6.09, 2.05); Ag (0.01, 8.12, -4.03); Ag (-0.01, 8.11, 0.00); Ag (-0.03, 10.12, -6.09); Ag (0.00, 10.12, -2.05); Ag (2.04, -2.04, 0.00); Ag (1.99, -0.01, -2.05); Ag (2.05, -0.03, 2.03); Ag (2.00, 2.02, 0.01); Ag (2.00, 6.10, 0.02); Ag (2.04, 8.10, -2.06); Ag (4.03, -0.03, 0.04); Ag (4.05, 2.03, 2.04); Ag (4.09, 4.05, -0.04); Ag (6.07, -4.05, -2.05); Ag (6.11, -2.04, -0.01); Ag (6.10, 0.02, 2.04); Ag (6.08, 2.02, 0.01); Ag (6.06, 4.09, -2.03); Ag (6.10, 4.06, 2.03); Ag (8.14, -4.08, -4.03); Ag (8.15, -2.03, -2.03); Ag (8.13, 0.04, 0.01); Ag (8.12, 4.09, -4.05); Ag (8.14, 4.09, 0.02); Ag (8.10, 6.08, -6.08); Ag (8.12, 6.06, -2.03)

Relaxed (Å):
Ag -1.73 0.69 -4.20
Ag -0.74 3.14 -5.12
Ag 0.94 -2.16 -4.10
Ag -3.13 -1.19 2.34
Ag -4.29 0.78 -2.79
Ag -3.91 2.77 -0.50
Ag -2.70 3.15 -3.04
Ag -4.24 0.03 0.03
Ag -2.90 5.30 -1.23
Ag -1.82 -1.39 0.02
Ag -2.38 -1.48 -2.67
Ag -2.25 1.45 1.52
Ag -2.07 0.95 -1.36
Ag 1.60 -4.64 -2.74
Ag -0.34 -3.11 -1.63
Ag 1.66 -4.22 0.08
Ag 2.57 -2.29 -1.85
Ag 1.68 -2.83 2.70
Ag -0.91 -3.30 1.73
Ag 0.30 -0.42 -2.14
Ag -0.47 -0.56 2.59
Ag 0.18 1.01 0.23
Ag 0.00 2.29 -2.65
Ag 0.39 2.19 2.65
Ag -1.10 3.38 -0.40
Ag -1.45 4.26 2.04
Ag 1.69 3.92 -4.06
Ag -0.51 6.06 -0.07
Ag -0.60 5.01 -2.84
Ag -0.00 7.58 -2.26
Ag 0.87 -1.68 0.42
Ag 1.02 0.72 -4.80
Ag 2.24 -0.05 2.34
Ag 1.85 3.07 -0.78
Ag 1.28 4.58 1.38
Ag 1.84 5.66 -1.58
Ag 2.65 0.17 -0.40
Ag 3.12 2.48 1.73
Ag 3.92 4.70 0.16
Ag 3.46 -0.74 -4.01
Ag 3.63 -2.18 0.77
Ag 4.95 0.27 1.31
Ag 4.49 2.08 -0.72
Ag 3.94 4.09 -2.61
Ag 6.02 3.00 1.22
Ag 3.65 2.12 -5.15
Ag 2.68 1.46 -2.75
Ag 4.95 -0.82 -1.46
Ag 5.50 1.26 -3.19
Ag 6.96 0.97 -0.66
Ag 5.89 3.68 -4.42
Ag 6.52 3.60 -1.65

Snake cut from diamond, C34H46, heated, 1.5 ps at each temperature:

temperature (K)  bonds left from before heating  pieces  outcome
300              100%                            1       holds its shape
700              100%                            1       holds its shape
1100             100%                            1       holds its shape
1600             100%                            1       bends but holds
2200             100%                            1       holds its shape